Enthalpies of isomers (computed, gas phase, 298.15 K, ±0.4 kcal/mol):

C6H15NO:

| isomer | ΔH relative to the lowest isomer listed (kcal/mol) |
| --- | --- |
| CC(C)(CO)CCN | 0.0 |
| CC(C)(CN)CCO | 0.6 |
| COCC(C)(C)CN | 11.4 |
| CN(C)C(C)(C)CO | 12.7 |

C6H11NO2:

| isomer | ΔH relative to the lowest isomer listed (kcal/mol) |
| --- | --- |
| CC/C(=N/C)OC(C)=O | 0.0 |
| CC/C(=N\C)OC(C)=O | 3.2 |

C5H9ClO2:

| isomer | ΔH relative to the lowest isomer listed (kcal/mol) |
| --- | --- |
| CC[C@H](Cl)CC(=O)O | 0.0 |
| CC[C@H](CCl)C(=O)O | 2.5 |
| CCC[C@H](Cl)C(=O)O | 5.0 |
| CC[C@H](Cl)OC(C)=O | 7.2 |
| COC(=O)CCCCl | 11.5 |
| CC[C@H](Cl)C(=O)OC | 14.3 |
| CC(=O)[C@H](CO)CCl | 21.0 |
| O=CC[C@H](O)CCCl | 23.4 |
| O=CC[C@H](CO)CCl | 27.6 |
| O=C[C@H](Cl)CCCO | 29.2 |
| COCC[C@H](Cl)C=O | 38.3 |
| OC[C@H](CCl)[C@@H]1CO1 | 50.7 |